**Bond strengths, calculated (gas phase, 298.15 K, ±2 kJ/mol)**

CP(C)c1cccc(CC(N)=O)c1:

bond: radicals formed; bond dissociation enthalpy (kJ/mol)
C-H: CP(C)c1cc[c]c(CC(N)=O)c1 + hydrogen atom ([H]); 472.3
N-H: CP(C)c1cccc(CC([NH])=O)c1 + hydrogen atom ([H]); 472.1
C-H: CP(C)c1c[c]cc(CC(N)=O)c1 + hydrogen atom ([H]); 470.2
C-H: CP(C)c1[c]ccc(CC(N)=O)c1 + hydrogen atom ([H]); 467.9
C-H: CP(C)c1[c]c(CC(N)=O)ccc1 + hydrogen atom ([H]); 466.1
C-C: CP(C)c1c[c]ccc1 + [CH2]C(N)=O; 417.1
C-N: CP(C)c1cccc(C[C]=O)c1 + amino radical ([NH2]); 416.8
C-H: [CH2]P(C)c1cccc(CC(N)=O)c1 + hydrogen atom ([H]); 406.1
C-H: CP(C)c1cccc([CH]C(N)=O)c1 + hydrogen atom ([H]); 363.1
C-P: C[P]C + NC(=O)Cc1c[c]ccc1; 356.5
C-C: [CH2]c1cccc(P(C)C)c1 + N[C]=O; 316.5
C-P: methyl radical ([CH3]) + C[P]c1cccc(CC(N)=O)c1; 293.4

CP(C)c1cccc(CS(C)=O)c1:

C-H: CP(C)c1cc[c]c(CS(C)=O)c1 + hydrogen atom ([H]); 470.7
C-H: CP(C)c1c[c]cc(CS(C)=O)c1 + hydrogen atom ([H]); 470.7
C-H: CP(C)c1[c]c(CS(C)=O)ccc1 + hydrogen atom ([H]); 469.0
C-H: CP(C)c1[c]ccc(CS(C)=O)c1 + hydrogen atom ([H]); 468.6
C-C: CP(C)c1c[c]ccc1 + [CH2]S(C)=O; 436.6
C-H: [CH2]S(=O)Cc1cccc(P(C)C)c1 + hydrogen atom ([H]); 427.2
C-H: [CH2]P(C)c1cccc(CS(C)=O)c1 + hydrogen atom ([H]); 410.1
C-H: CP(C)c1cccc([CH]S(C)=O)c1 + hydrogen atom ([H]); 382.3
C-P: C[P]C + CS(=O)Cc1c[c]ccc1; 359.4
C-P: methyl radical ([CH3]) + C[P]c1cccc(CS(C)=O)c1; 294.0
C-S: CP(C)c1cccc(C[S]=O)c1 + methyl radical ([CH3]); 233.4
C-S: [CH2]c1cccc(P(C)C)c1 + C[S]=O; 183.7

CP(C)c1cccc(Cc2ccco2)c1:

C-H: CP(C)c1cccc(Cc2[c]cco2)c1 + hydrogen atom ([H]); 503.8
C-H: CP(C)c1cccc(Cc2c[c]co2)c1 + hydrogen atom ([H]); 501.0
C-H: CP(C)c1cccc(Cc2cc[c]o2)c1 + hydrogen atom ([H]); 500.6
C-H: CP(C)c1cc[c]c(Cc2ccco2)c1 + hydrogen atom ([H]); 472.5
C-H: CP(C)c1c[c]cc(Cc2ccco2)c1 + hydrogen atom ([H]); 470.7
C-H: CP(C)c1[c]ccc(Cc2ccco2)c1 + hydrogen atom ([H]); 467.7
C-H: CP(C)c1[c]c(Cc2ccco2)ccc1 + hydrogen atom ([H]); 466.5
C-C: [CH2]c1cccc(P(C)C)c1 + [c]1ccco1; 419.0
C-H: [CH2]P(C)c1cccc(Cc2ccco2)c1 + hydrogen atom ([H]); 406.0
C-C: CP(C)c1c[c]ccc1 + [CH2]c1ccco1; 365.8
C-P: C[P]C + [c]1cccc(Cc2ccco2)c1; 356.7
C-H: CP(C)c1cccc([CH]c2ccco2)c1 + hydrogen atom ([H]); 334.2
C-P: methyl radical ([CH3]) + C[P]c1cccc(Cc2ccco2)c1; 293.2